Tautomeric equilibria, computed (gas phase, 298.15 K, from a machine-learned potential, ±0.4 kcal/mol):

{"tautomer_a": "COCOC(O)C(=N)Cl", "tautomer_b": "COCOC(=O)C(N)Cl", "delta_h_a_to_b_kcal_per_mol": -19.0, "delta_g_a_to_b_kcal_per_mol": -19.1, "b_at_equilibrium": ">99"}
{"tautomer_a": "COCOC(O)=C(N)Cl", "tautomer_b": "COCOC(=O)C(N)Cl", "delta_h_a_to_b_kcal_per_mol": -22.8, "delta_g_a_to_b_kcal_per_mol": -23.2, "b_at_equilibrium": ">99"}